# Conformers (computed, isolated molecules, atoms numbered as in the SMILES, hydrogens last, from a machine-learned potential, ±0.1 kcal/mol)

## CN1CC(/C=N\O)(/C=N\O)[C@H]2N[C@H](C(C)(C)CCN)CC[C@]21O

| conformer | shape | relative energy (kcal/mol) |
| --- | --- | --- |
| 1 | C3-C4-C5-N6 -171°; C5-N6-O7-H30 -170°; C3-C4-C8-N9 -60°; C8-N9-O10-H32 -180°; N12-C13-C14-C15 -171°; hydrogen bond O7-H···N19 1.81 Å | 0.00 |
| 2 | C3-C4-C5-N6 -61°; C5-N6-O7-H30 -177°; C3-C4-C8-N9 -178°; C8-N9-O10-H32 159°; N12-C13-C14-C15 66°; hydrogen bond O10-H···N19 2.24 Å | 0.33 |
| 3 | C3-C4-C5-N6 -167°; C5-N6-O7-H30 177°; C3-C4-C8-N9 -62°; C8-N9-O10-H32 -180°; N12-C13-C14-C15 -177°; hydrogen bond N12-H···O7 2.18 Å; hydrogen bond O23-H···O10 1.99 Å | 2.54 |
| 4 | C3-C4-C5-N6 -61°; C5-N6-O7-H30 -179°; C3-C4-C8-N9 -178°; C8-N9-O10-H32 -178°; N12-C13-C14-C15 177° | 2.62 |
| 5 | C3-C4-C5-N6 -60°; C5-N6-O7-H30 -178°; C3-C4-C8-N9 179°; C8-N9-O10-H32 -177°; N12-C13-C14-C15 -173° | 3.81 |

## CN1CC(/C=N\O)(/C=N\O)[C@H]2N[C@@H](C(C)(C)CCN)CC[C@@]21O

| conformer | shape | relative energy (kcal/mol) |
| --- | --- | --- |
| 1 | C3-C4-C5-N6 -171°; C5-N6-O7-H30 173°; C3-C4-C8-N9 61°; C8-N9-O10-H32 179°; N12-C13-C14-C15 -76°; C4 on C11 equatorial; C14 on C13 equatorial; O23 on C22 axial; N2 on C22 equatorial; hydrogen bond N12-H···O7 2.15 Å; hydrogen bond O23-H···N12 2.11 Å | 0.00 |
| 2 | C3-C4-C5-N6 -62°; C5-N6-O7-H30 -179°; C3-C4-C8-N9 -177°; C8-N9-O10-H32 -176°; N12-C13-C14-C15 56°; C4 on C11 equatorial; C14 on C13 equatorial; O23 on C22 axial; N2 on C22 equatorial; hydrogen bond N12-H···O10 2.18 Å; hydrogen bond O23-H···N12 2.11 Å | 0.25 |
| 3 | C3-C4-C5-N6 -61°; C5-N6-O7-H30 -179°; C3-C4-C8-N9 -177°; C8-N9-O10-H32 -176°; N12-C13-C14-C15 60°; C4 on C11 equatorial; C14 on C13 equatorial; O23 on C22 axial; N2 on C22 equatorial; hydrogen bond N12-H···O10 2.18 Å; hydrogen bond O23-H···N12 2.12 Å | 0.30 |
| 4 | C3-C4-C5-N6 -62°; C5-N6-O7-H30 -179°; C3-C4-C8-N9 -177°; C8-N9-O10-H32 -176°; N12-C13-C14-C15 -176°; C4 on C11 equatorial; C14 on C13 equatorial; O23 on C22 axial; N2 on C22 equatorial; hydrogen bond N12-H···O10 2.17 Å; hydrogen bond O23-H···N12 2.12 Å | 0.37 |
| 5 | C3-C4-C5-N6 -64°; C5-N6-O7-H30 -180°; C3-C4-C8-N9 -52°; C8-N9-O10-H32 179°; N12-C13-C14-C15 -175°; C4 on C11 equatorial; C14 on C13 equatorial; O23 on C22 axial; N2 on C22 equatorial; hydrogen bond O23-H···N12 2.21 Å | 2.99 |

## CN1C[C@](/C=N\O)(/C=N/O)[C@H]2N[C@@H](C(C)(C)CCN)CC[C@@]21O

| conformer | shape | relative energy (kcal/mol) |
| --- | --- | --- |
| 1 | C3-C4-C5-N6 -167°; C5-N6-O7-H30 176°; C3-C4-C8-N9 -102°; C8-N9-O10-H32 179°; N12-C13-C14-C15 -57°; C4 on C11 equatorial; C14 on C13 equatorial; O23 on C22 axial; N2 on C22 equatorial; hydrogen bond N12-H···O7 2.26 Å; hydrogen bond O23-H···N12 2.12 Å | 0.00 |
| 2 | C3-C4-C5-N6 -167°; C5-N6-O7-H30 176°; C3-C4-C8-N9 -102°; C8-N9-O10-H32 -179°; N12-C13-C14-C15 61°; C4 on C11 equatorial; C14 on C13 equatorial; O23 on C22 axial; N2 on C22 equatorial; hydrogen bond N12-H···O7 2.25 Å; hydrogen bond O23-H···N12 2.14 Å | 0.00 |
| 3 | C3-C4-C5-N6 -63°; C5-N6-O7-H30 -178°; C3-C4-C8-N9 -15°; C8-N9-O10-H32 -179°; N12-C13-C14-C15 65°; C4 on C11 equatorial; C14 on C13 equatorial; O23 on C22 axial; N2 on C22 equatorial | 2.90 |
| 4 | C3-C4-C5-N6 -159°; C5-N6-O7-H30 179°; C3-C4-C8-N9 28°; C8-N9-O10-H32 -180°; N12-C13-C14-C15 176°; C4 on C11 equatorial; C14 on C13 equatorial; O23 on C22 axial; N2 on C22 equatorial | 4.39 |
| 5 | C3-C4-C5-N6 -66°; C5-N6-O7-H30 -178°; C3-C4-C8-N9 -36°; C8-N9-O10-H32 -179°; N12-C13-C14-C15 67°; C4 on C11 equatorial; C14 on C13 equatorial; O23 on C22 axial; N2 on C22 equatorial | 4.42 |